# Conformers, computed (isolated molecules, atoms numbered as in the SMILES, hydrogens last, machine-learned potential, ±0.1 kcal/mol)

## CN(/C=C\Cc1ccccc1)Cc1ccco1

| conformer | shape | ΔE (kcal/mol) |
| --- | --- | --- |
| 1 | C1-N2-C3-C4 -168°; C3-C4-C5-C6 -99°; C4-C5-C6-C7 141°; C1-N2-C12-C13 91°; N2-C12-C13-C14 11° | 0.00 |
| 2 | C1-N2-C3-C4 -166°; C3-C4-C5-C6 132°; C4-C5-C6-C7 -62°; C1-N2-C12-C13 82°; N2-C12-C13-C14 16° | 0.75 |
| 3 | C1-N2-C3-C4 162°; C3-C4-C5-C6 -139°; C4-C5-C6-C7 -108°; C1-N2-C12-C13 64°; N2-C12-C13-C14 89° | 0.89 |
| 4 | C1-N2-C3-C4 -22°; C3-C4-C5-C6 101°; C4-C5-C6-C7 -13°; C1-N2-C12-C13 -71°; N2-C12-C13-C14 -9° | 1.51 |

## CN(/C=C/Cl)CC=O

| conformer | shape | ΔE (kcal/mol) |
| --- | --- | --- |
| 1 | C1-N2-C3-C4 143°; C1-N2-C6-C7 152°; N2-C6-C7-O8 155° | 0.00 |
| 2 | C1-N2-C3-C4 7°; C1-N2-C6-C7 68°; N2-C6-C7-O8 0° | 0.00 |
| 3 | C1-N2-C3-C4 -152°; C1-N2-C6-C7 72°; N2-C6-C7-O8 -5° | 0.56 |
| 4 | C1-N2-C3-C4 -9°; C1-N2-C6-C7 156°; N2-C6-C7-O8 150° | 1.04 |
| 5 | C1-N2-C3-C4 154°; C1-N2-C6-C7 -80°; N2-C6-C7-O8 -165° | 1.04 |

## CN(/C=C\Cl)CC=O

| conformer | shape | ΔE (kcal/mol) |
| --- | --- | --- |
| 1 | C1-N2-C3-C4 -160°; C1-N2-C6-C7 78°; N2-C6-C7-O8 -9° | 0.00 |
| 2 | C1-N2-C3-C4 -156°; C1-N2-C6-C7 75°; N2-C6-C7-O8 -154° | 1.23 |
| 3 | C1-N2-C3-C4 -173°; C1-N2-C6-C7 97°; N2-C6-C7-O8 -155° | 1.38 |
| 4 | C1-N2-C3-C4 20°; C1-N2-C6-C7 71°; N2-C6-C7-O8 3° | 1.61 |
| 5 | C1-N2-C3-C4 -152°; C1-N2-C6-C7 -66°; N2-C6-C7-O8 145° | 2.08 |

## CN(/C=C/Cl)CCC#N

| conformer | shape | ΔE (kcal/mol) |
| --- | --- | --- |
| 1 | C1-N2-C3-C4 6°; C1-N2-C6-C7 69°; N2-C6-C7-C8 179° | 0.00 |
| 2 | C1-N2-C3-C4 4°; C1-N2-C6-C7 75°; N2-C6-C7-C8 -70° | 0.04 |
| 3 | C1-N2-C3-C4 155°; C1-N2-C6-C7 128°; N2-C6-C7-C8 -65° | 1.16 |
| 4 | C1-N2-C3-C4 -7°; C1-N2-C6-C7 75°; N2-C6-C7-C8 61° | 1.26 |
| 5 | C1-N2-C3-C4 -145°; C1-N2-C6-C7 -140°; N2-C6-C7-C8 -176° | 1.30 |